# Torsional profiles of CC[C@@H](Cl)c1cccs1, calculated (gas phase, the rest relaxed at each angle, atoms numbered as in the SMILES, hydrogens last, ±0.4 kJ/mol)

C1-C2-C3-Cl4 angle (degrees)	energy (kJ/mol)
-150	13
-120	23
-90	8
-60	1
-30	15
0	26
30	13
60	1
90	9
120	18
150	6
180	0